# Binding of pairs of molecules (computed, gas phase, best geometry found, against the relaxed molecules far apart, ±0.1 kcal/mol)

pair	energy gained on contact (kcal/mol)
F/C=C/CBr with pyridine, c1ccncc1	5.9
C=CCSC#N with hydrogen chloride, Cl	6.1